Relaxed molecules, calculated positions (pm). Atoms in the order of the SMILES, hydrogens last

C=C/C=C(/C(=O)CC=C)[N+](=O)[O-]:

Bonds of each atom but hydrogen, with their lengths:
C1: C2 134.0, H13 108.0, H14 108.2
C2: C1 134.0, C3 144.6, H15 108.0
C3: C2 144.6, C4 134.2, H16 108.3
C4: C3 134.2, C5 150.0, N10 146.1
C5: C4 150.0, O6 121.2, C7 151.4
O6: C5 121.2
C7: C5 151.4, C8 150.3, H17 108.7, H18 108.8
C8: C7 150.3, C9 133.1, H19 108.4
C9: C8 133.1, H20 108.0, H21 108.2
N10: C4 146.1, O11 122.2, O12 122.5
O11: N10 122.2
O12: N10 122.5

Angles: C1–C2–C3 121°, C2–C3–C4 128°, C3–C4–C5 121°, C3–C4–N10 120°, C5–C4–N10 119°, C4–C5–O6 118°, C4–C5–C7 120°, O6–C5–C7 122°, C5–C7–C8 110°, C7–C8–C9 124°, C4–N10–O11 119°, C4–N10–O12 116°, O11–N10–O12 125°

C3=C4 Z: C2 and N10 on the same side

{"atoms": ["C", "C", "C", "C", "C", "O", "C", "C", "C", "N", "O", "O", "H", "H", "H", "H", "H", "H", "H", "H", "H"],
 "positions": [[-380.4, -5.3, -129.2], [-263.8, 44.2, -85.5], [-143.2, -35.3, -91.7], [-18.9, -0.7, -54.7], [96.3, -95.5, -70.7], [78.3, -198.0, -132.8], [227.3, -66.4, -0.6], [207.0, -62.5, 148.3], [223.1, 46.5, 223.0], [7.6, 133.3, -3.0], [-64.2, 177.5, 85.4], [100.8, 193.9, -54.5], [-470.9, 53.5, -125.7], [-387.1, -105.6, -169.1], [-258.6, 144.1, -44.7], [-150.8, -134.8, -133.9], [294.8, -146.8, -28.9], [267.5, 28.6, -35.3], [175.7, -155.3, 194.8], [206.4, 44.0, 329.7], [252.9, 140.8, 179.1]]}

O=[N+]([O-])C/C(Br)=N/O:

Bonds of each atom but hydrogen, with their lengths:
O1: N2 121.9
N2: O1 121.9, O3 121.6, C4 150.4
O3: N2 121.6
C4: N2 150.4, C5 148.6, H9 108.5, H10 108.8
C5: C4 148.6, Br6 187.9, N7 127.0
Br6: C5 187.9
N7: C5 127.0, O8 137.6
O8: N7 137.6, H11 96.2

Angles: O1–N2–O3 126°, O1–N2–C4 116°, O3–N2–C4 118°, N2–C4–C5 112°, C4–C5–Br6 117°, C4–C5–N7 118°, Br6–C5–N7 125°, C5–N7–O8 114°

C5=N7 Z: Br6 and O8 on the same side

{"atoms": ["O", "N", "O", "C", "C", "Br", "N", "O", "H", "H", "H"],
 "positions": [[73.6, -283.9, -40.2], [78.8, -162.3, -47.4], [172.2, -96.7, -89.4], [-44.9, -88.4, -4.2], [-13.6, 49.6, 41.3], [85.5, 67.4, 199.9], [-58.1, 146.7, -27.4], [-27.0, 270.2, 24.6], [-90.2, -148.9, 73.6], [-109.3, -84.4, -91.8], [-66.8, 330.5, -38.9]]}